Bond strengths, computed (isolated molecules, 298.15 K, from a machine-learned potential, ±0.6 kcal/mol):

CONC(=O)Nc1ccc(N)cc1:

| bond | radicals formed | bond dissociation enthalpy (kcal/mol) |
| --- | --- | --- |
| C-O | [CH3] (methyl radical) + Nc1ccc(NC(=O)N[O])cc1 | 53.5 |
| N-O | C[O] (methoxy radical) + [NH]C(=O)Nc1ccc(N)cc1 | 56.8 |
| C-N | CO[NH] + Nc1ccc(N[C]=O)cc1 | 75.6 |
| C-N | CON[C]=O + [NH]c1ccc(N)cc1 | 80.4 |
| N-H | CO[N]C(=O)Nc1ccc(N)cc1 + [H] (hydrogen atom) | 85.3 |
| N-H | CONC(=O)Nc1ccc([NH])cc1 + [H] (hydrogen atom) | 88.2 |
| N-H | CONC(=O)[N]c1ccc(N)cc1 + [H] (hydrogen atom) | 90.5 |
| C-H | [CH2]ONC(=O)Nc1ccc(N)cc1 + [H] (hydrogen atom) | 98.2 |
| C-N | CONC(=O)Nc1cc[c]cc1 + [NH2] (amino radical) | 103.8 |
| C-N | CONC([NH])=O + Nc1cc[c]cc1 | 109.8 |
| C-H | CONC(=O)Nc1[c]cc(N)cc1 + [H] (hydrogen atom) | 113.0 |
| C-H | CONC(=O)Nc1c[c]c(N)cc1 + [H] (hydrogen atom) | 113.3 |

CC(C)(c1cc(Cl)cc2nn[nH]c12)C(N)S(=O)(=O)C(CN)NN:

| bond | radicals formed | bond dissociation enthalpy (kcal/mol) |
| --- | --- | --- |
| C-S | CC(C)([CH]N)c1cc(Cl)cc2nn[nH]c12 + NCC(NN)[S](=O)=O | 57.4 |
| C-S | CC(C)(c1cc(Cl)cc2nn[nH]c12)C(N)[S](=O)=O + NC[CH]NN | 62.0 |
| C-C | C[C](C)c1cc(Cl)cc2nn[nH]c12 + N[CH]S(=O)(=O)C(CN)NN | 65.9 |
| C-N | CC(C)(c1cc(Cl)cc2nn[nH]c12)C(N)S(=O)(=O)[CH]CN + [NH]N | 66.7 |
| N-N | CC(C)(c1cc(Cl)cc2nn[nH]c12)C(N)S(=O)(=O)C([NH])CN + [NH2] (amino radical) | 66.8 |
| C-C | CC(C)(c1cc(Cl)cc2nn[nH]c12)C(N)S(=O)(=O)[CH]NN + [CH2]N | 73.1 |
| C-C | [CH3] (methyl radical) + C[C](c1cc(Cl)cc2nn[nH]c12)C(N)S(=O)(=O)C(CN)NN | 76.0 |
| C-N | CC(C)([CH]S(=O)(=O)C(CN)NN)c1cc(Cl)cc2nn[nH]c12 + [NH2] (amino radical) | 82.9 |
| C-H | CC(C)([C](N)S(=O)(=O)C(CN)NN)c1cc(Cl)cc2nn[nH]c12 + [H] (hydrogen atom) | 83.4 |
| N-H | CC(C)(c1cc(Cl)cc2nn[nH]c12)C(N)S(=O)(=O)C(CN)[N]N + [H] (hydrogen atom) | 83.8 |
| N-H | CC(C)(c1cc(Cl)cc2nn[nH]c12)C(N)S(=O)(=O)C(CN)N[NH] + [H] (hydrogen atom) | 85.0 |
| C-N | [CH2]C(NN)S(=O)(=O)C(N)C(C)(C)c1cc(Cl)cc2nn[nH]c12 + [NH2] (amino radical) | 88.1 |
| C-H | CC(C)(c1cc(Cl)cc2nn[nH]c12)C(N)S(=O)(=O)[C](CN)NN + [H] (hydrogen atom) | 89.4 |
| C-H | CC(C)(c1cc(Cl)cc2nn[nH]c12)C(N)S(=O)(=O)C([CH]N)NN + [H] (hydrogen atom) | 91.7 |
| C-Cl | CC(C)(c1c[c]cc2nn[nH]c12)C(N)S(=O)(=O)C(CN)NN + [Cl] (chlorine atom) | 96.7 |
| C-C | C[C](C)C(N)S(=O)(=O)C(CN)NN + Clc1c[c]c2[nH]nnc2c1 | 99.2 |
| N-H | CC(C)(c1cc(Cl)cc2nn[nH]c12)C(N)S(=O)(=O)C(C[NH])NN + [H] (hydrogen atom) | 99.6 |
| C-H | [CH2]C(C)(c1cc(Cl)cc2nn[nH]c12)C(N)S(=O)(=O)C(CN)NN + [H] (hydrogen atom) | 100.9 |
| N-H | CC(C)(c1cc(Cl)cc2c1[N]N=N2)C(N)S(=O)(=O)C(CN)NN + [H] (hydrogen atom) | 102.8 |
| N-H | CC(C)(c1cc(Cl)cc2nn[nH]c12)C([NH])S(=O)(=O)C(CN)NN + [H] (hydrogen atom) | 103.4 |
| C-H | CC(C)(c1[c]c(Cl)cc2nn[nH]c12)C(N)S(=O)(=O)C(CN)NN + [H] (hydrogen atom) | 113.1 |
| C-H | CC(C)(c1cc(Cl)[c]c2nn[nH]c12)C(N)S(=O)(=O)C(CN)NN + [H] (hydrogen atom) | 116.9 |

ClCc1ccnc(-c2ccc(Cl)cc2)n1:

| bond | radicals formed | bond dissociation enthalpy (kcal/mol) |
| --- | --- | --- |
| C-Cl | [Cl] (chlorine atom) + [CH2]c1ccnc(-c2ccc(Cl)cc2)n1 | 72.2 |
| C-H | Cl[CH]c1ccnc(-c2ccc(Cl)cc2)n1 + [H] (hydrogen atom) | 86.9 |
| C-C | [CH2]Cl + Clc1ccc(-c2n[c]ccn2)cc1 | 95.4 |
| C-Cl | ClCc1ccnc(-c2cc[c]cc2)n1 + [Cl] (chlorine atom) | 97.2 |
| C-H | ClCc1c[c]nc(-c2ccc(Cl)cc2)n1 + [H] (hydrogen atom) | 106.9 |
| C-H | ClCc1ccnc(-c2[c]cc(Cl)cc2)n1 + [H] (hydrogen atom) | 114.0 |
| C-H | ClCc1ccnc(-c2c[c]c(Cl)cc2)n1 + [H] (hydrogen atom) | 114.5 |
| C-H | ClCc1[c]cnc(-c2ccc(Cl)cc2)n1 + [H] (hydrogen atom) | 115.3 |
| C-C | ClCc1ccn[c]n1 + Clc1cc[c]cc1 | 118.9 |

CC(C)(C)c1ccncc1C(C)(C)C:

| bond | radicals formed | bond dissociation enthalpy (kcal/mol) |
| --- | --- | --- |
| C-C | C[C](C)c1cnccc1C(C)(C)C + [CH3] (methyl radical) | 67.8 |
| C-C | [CH3] (methyl radical) + C[C](C)c1ccncc1C(C)(C)C | 68.6 |
| C-C | C[C](C)C (tert-butyl radical) + CC(C)(C)c1[c]ccnc1 | 76.7 |
| C-C | CC(C)(C)c1[c]cncc1 + C[C](C)C (tert-butyl radical) | 77.1 |
| C-H | [CH2]C(C)(C)c1cnccc1C(C)(C)C + [H] (hydrogen atom) | 97.5 |
| C-H | [CH2]C(C)(C)c1ccncc1C(C)(C)C + [H] (hydrogen atom) | 97.6 |
| C-H | CC(C)(C)c1[c]nccc1C(C)(C)C + [H] (hydrogen atom) | 101.9 |
| C-H | CC(C)(C)c1[c]cncc1C(C)(C)C + [H] (hydrogen atom) | 107.5 |
| C-H | CC(C)(C)c1c[c]ncc1C(C)(C)C + [H] (hydrogen atom) | 107.6 |

c1cnncn1:

| bond | radicals formed | bond dissociation enthalpy (kcal/mol) |
| --- | --- | --- |
| C-H | [c]1cnncn1 + [H] (hydrogen atom) | 105.3 |
| C-H | [c]1cncnn1 + [H] (hydrogen atom) | 109.0 |
| C-H | [c]1nccnn1 + [H] (hydrogen atom) | 110.3 |

CSC(=O)CC(F)(F)F:

| bond | radicals formed | bond dissociation enthalpy (kcal/mol) |
| --- | --- | --- |
| C-S | C[S] + O=[C]CC(F)(F)F | 74.9 |
| C-S | [CH3] (methyl radical) + O=C([S])CC(F)(F)F | 78.7 |
| C-C | CS[C]=O + [CH2]C(F)(F)F | 81.5 |
| C-C | [CH2]C(=O)SC + F[C](F)F | 91.7 |
| C-H | [CH2]SC(=O)CC(F)(F)F + [H] (hydrogen atom) | 96.0 |
| C-H | CSC(=O)[CH]C(F)(F)F + [H] (hydrogen atom) | 98.6 |
| C-F | CSC(=O)C[C](F)F + [F] (fluorine atom) | 126.3 |